## Electron affinities of radicals (calculated, isolated molecules, 298.15 K, ±2 kJ/mol)

radical,anion,electron affinity (kJ/mol)
[NH]CCOC(=O)C(N)c1ccccc1,[NH-]CCOC(=O)C(N)c1ccccc1,125.5
NCCOC(=O)[C](N)c1ccccc1,NCCOC(=O)[C-](N)c1ccccc1,149.2
[NH]C(C(=O)OCCN)c1ccccc1,[NH-]C(C(=O)OCCN)c1ccccc1,148.8
[CH2]C(=O)Cc1ccc(P(C)C)cc1,[CH2-]C(=O)Cc1ccc(P(C)C)cc1,205.8
CC(=O)[CH]c1ccc(P(C)C)cc1,CC(=O)[CH-]c1ccc(P(C)C)cc1,218.4
[S]C1CN(c2ccccc2)CCO1,[S-]C1CN(c2ccccc2)CCO1,235.3